Bond dissociation enthalpies (computed, isolated molecules, 298.15 K, from a machine-learned potential, ±3 kJ/mol)

O=S(=O)(c1ccccc1Cl)C1CCC1OC(CO)c1ccc[nH]1

| bond | radicals formed | bond dissociation enthalpy (kJ/mol) |
| --- | --- | --- |
| C-H | O=S(=O)(c1ccccc1Cl)C1CCC1OC(CO)c1cc[c][nH]1 + [H] | 512 |
| C-H | O=S(=O)(c1ccccc1Cl)C1CCC1OC(CO)c1c[c]c[nH]1 + [H] | 512 |
| C-H | O=S(=O)(c1ccccc1Cl)C1CCC1OC(CO)c1[c]cc[nH]1 + [H] | 511 |
| C-H | O=S(=O)(c1[c]cccc1Cl)C1CCC1OC(CO)c1ccc[nH]1 + [H] | 489 |
| C-H | O=S(=O)(c1c[c]ccc1Cl)C1CCC1OC(CO)c1ccc[nH]1 + [H] | 488 |
| C-H | O=S(=O)(c1cc[c]cc1Cl)C1CCC1OC(CO)c1ccc[nH]1 + [H] | 486 |
| C-H | O=S(=O)(c1ccc[c]c1Cl)C1CCC1OC(CO)c1ccc[nH]1 + [H] | 480 |
| C-C | O=S(=O)(c1ccccc1Cl)C1CCC1O[CH]CO + [c]1ccc[nH]1 | 469 |
| O-H | [O]CC(OC1CCC1S(=O)(=O)c1ccccc1Cl)c1ccc[nH]1 + [H] | 450 |
| C-H | O=S(=O)(c1ccccc1Cl)C1C[CH]C1OC(CO)c1ccc[nH]1 + [H] | 434 |
| C-H | O=S(=O)(c1ccccc1Cl)C1[CH]CC1OC(CO)c1ccc[nH]1 + [H] | 428 |
| C-H | O=S(=O)([C]1CCC1OC(CO)c1ccc[nH]1)c1ccccc1Cl + [H] | 426 |
| N-H | O=S(=O)(c1ccccc1Cl)C1CCC1OC(CO)C1=CC=C[N]1 + [H] | 415 |
| C-H | O=S(=O)(c1ccccc1Cl)C1CCC1OC([CH]O)c1ccc[nH]1 + [H] | 413 |
| C-O | [CH2]C(OC1CCC1S(=O)(=O)c1ccccc1Cl)c1ccc[nH]1 + [OH] | 411 |
| C-H | O=S(=O)(c1ccccc1Cl)C1CC[C]1OC(CO)c1ccc[nH]1 + [H] | 401 |
| C-Cl | O=S(=O)(c1[c]cccc1)C1CCC1OC(CO)c1ccc[nH]1 + [Cl] | 400 |
| C-O | O=S(=O)(c1ccccc1Cl)C1[CH]CC1 + [O]C(CO)c1ccc[nH]1 | 382 |
| C-H | O=S(=O)(c1ccccc1Cl)C1CCC1O[C](CO)c1ccc[nH]1 + [H] | 379 |
| C-S | O=[S](=O)C1CCC1OC(CO)c1ccc[nH]1 + Clc1[c]cccc1 | 338 |
| C-C | O=S(=O)(c1ccccc1Cl)C1CCC1O[CH]c1ccc[nH]1 + [CH2]O | 325 |
| C-S | O=[S](=O)c1ccccc1Cl + OCC(OC1[CH]CC1)c1ccc[nH]1 | 324 |
| C-O | [O]C1CCC1S(=O)(=O)c1ccccc1Cl + OC[CH]c1ccc[nH]1 | 318 |

O=S(=O)(c1ccccc1Cl)N(B(O)O)c1nnc(C#CBr)[nH]1

| bond | radicals formed | bond dissociation enthalpy (kJ/mol) |
| --- | --- | --- |
| B-O | O=S(=O)(c1ccccc1Cl)N([B]O)c1nnc(C#CBr)[nH]1 + [OH] | 624 |
| C-C | O=S(=O)(c1ccccc1Cl)N(B(O)O)c1nn[c][nH]1 + [C]#CBr | 602 |
| C-N | O=S(=O)([N]B(O)O)c1ccccc1Cl + BrC#Cc1nn[c][nH]1 | 509 |
| O-H | [O]B(O)N(c1nnc(C#CBr)[nH]1)S(=O)(=O)c1ccccc1Cl + [H] | 502 |
| C-H | O=S(=O)(c1[c]cccc1Cl)N(B(O)O)c1nnc(C#CBr)[nH]1 + [H] | 481 |
| C-H | O=S(=O)(c1ccc[c]c1Cl)N(B(O)O)c1nnc(C#CBr)[nH]1 + [H] | 481 |
| C-H | O=S(=O)(c1c[c]ccc1Cl)N(B(O)O)c1nnc(C#CBr)[nH]1 + [H] | 477 |
| B-N | O=S(=O)([N]c1nnc(C#CBr)[nH]1)c1ccccc1Cl + O[B]O | 475 |
| C-H | O=S(=O)(c1cc[c]cc1Cl)N(B(O)O)c1nnc(C#CBr)[nH]1 + [H] | 475 |
| N-H | O=S(=O)(c1ccccc1Cl)N(B(O)O)C1=NN=C(C#CBr)[N]1 + [H] | 418 |
| C-Cl | O=S(=O)(c1[c]cccc1)N(B(O)O)c1nnc(C#CBr)[nH]1 + [Cl] | 397 |
| C-Br | [C]#Cc1nnc(N(B(O)O)S(=O)(=O)c2ccccc2Cl)[nH]1 + [Br] | 389 |
| C-S | O=[S](=O)N(B(O)O)c1nnc(C#CBr)[nH]1 + Clc1[c]cccc1 | 362 |
| N-S | O=[S](=O)c1ccccc1Cl + OB(O)[N]c1nnc(C#CBr)[nH]1 | 285 |

O=S(=O)(c1ccccn1)C1CC1

| bond | radicals formed | bond dissociation enthalpy (kJ/mol) |
| --- | --- | --- |
| C-H | O=S(=O)(c1[c]cccn1)C1CC1 + [H] | 484 |
| C-H | O=S(=O)(c1cc[c]cn1)C1CC1 + [H] | 476 |
| C-H | O=S(=O)(c1c[c]ccn1)C1CC1 + [H] | 471 |
| C-H | O=S(=O)([C]1CC1)c1ccccn1 + [H] | 459 |
| C-H | O=S(=O)(c1ccccn1)C1[CH]C1 + [H] | 458 |
| C-H | O=S(=O)(c1ccc[c]n1)C1CC1 + [H] | 454 |
| C-S | O=[S](=O)c1ccccn1 + [CH]1CC1 | 346 |
| C-S | O=[S](=O)C1CC1 + [c]1ccccn1 | 322 |

O=S(=O)(c1cccnc1)c1ccc[nH]1

| bond | radicals formed | bond dissociation enthalpy (kJ/mol) |
| --- | --- | --- |
| C-H | O=S(=O)(c1cccnc1)c1[c]cc[nH]1 + [H] | 505 |
| C-H | O=S(=O)(c1cccnc1)c1cc[c][nH]1 + [H] | 503 |
| C-H | O=S(=O)(c1cccnc1)c1c[c]c[nH]1 + [H] | 501 |
| C-H | O=S(=O)(c1[c]ccnc1)c1ccc[nH]1 + [H] | 476 |
| C-H | O=S(=O)(c1c[c]cnc1)c1ccc[nH]1 + [H] | 476 |
| C-H | O=S(=O)(c1[c]nccc1)c1ccc[nH]1 + [H] | 452 |
| C-H | O=S(=O)(c1cc[c]nc1)c1ccc[nH]1 + [H] | 451 |
| N-H | O=S(=O)(C1=CC=C[N]1)c1cccnc1 + [H] | 415 |
| C-S | O=[S](=O)c1cccnc1 + [c]1ccc[nH]1 | 380 |
| C-S | O=[S](=O)c1ccc[nH]1 + [c]1cccnc1 | 342 |